Calculated conformers (isolated molecules, atoms numbered as in the SMILES, hydrogens last, machine-learned potential, ±0.1 kcal/mol)

COC(C)(CP(C)C)OC

conformer,shape,relative energy (kcal/mol)
1,C1-O2-C3-C4 179°; O2-C3-C5-P6 179°; C3-C5-P6-C7 91°; O2-C3-O9-C10 -62°,0.00
2,C1-O2-C3-C4 55°; O2-C3-C5-P6 -178°; C3-C5-P6-C7 174°; O2-C3-O9-C10 -51°,0.62
3,C1-O2-C3-C4 179°; O2-C3-C5-P6 170°; C3-C5-P6-C7 166°; O2-C3-O9-C10 -62°,1.43
4,C1-O2-C3-C4 178°; O2-C3-C5-P6 -89°; C3-C5-P6-C7 173°; O2-C3-O9-C10 -59°,1.44

CC/N=C(\C[C@@H]1CO1)OC

conformer,shape,relative energy (kcal/mol)
1,C1-C2-N3-C4 96°; N3-C4-C5-C6 -111°; C4-C5-C6-C7 148°; N3-C4-O9-C10 1°,0.00
2,C1-C2-N3-C4 99°; N3-C4-C5-C6 91°; C4-C5-C6-C7 16°; N3-C4-O9-C10 -1°,0.25
3,C1-C2-N3-C4 176°; N3-C4-C5-C6 -101°; C4-C5-C6-C7 146°; N3-C4-O9-C10 2°,0.31
4,C1-C2-N3-C4 121°; N3-C4-C5-C6 -82°; C4-C5-C6-C7 -91°; N3-C4-O9-C10 1°,0.43
5,C1-C2-N3-C4 -177°; N3-C4-C5-C6 -126°; C4-C5-C6-C7 -97°; N3-C4-O9-C10 0°,1.16

Nc1nc(Cc2ccccc2)cs1

conformer,shape,relative energy (kcal/mol)
1,H14-N1-C2-N3 -150°; N3-C4-C5-C6 66°; C4-C5-C6-C7 -85°,0.00
2,H14-N1-C2-N3 18°; N3-C4-C5-C6 74°; C4-C5-C6-C7 110°,0.10
3,H14-N1-C2-N3 18°; N3-C4-C5-C6 77°; C4-C5-C6-C7 -60°,0.17
4,H14-N1-C2-N3 -18°; N3-C4-C5-C6 -77°; C4-C5-C6-C7 56°,0.22

CC(=O)c1c(O)cnnc1/C=C/c1ccc(Nc2ncsn2)cc1

conformer,shape,relative energy (kcal/mol)
1,C1-C2-C4-C5 -158°; C4-C5-O6-H28 -4°; N9-C10-C11-C12 29°; C11-C12-C13-C14 16°; C15-C16-N17-C18 -179°; hydrogen bond O6-H···O3 1.68 Å,0.00
2,C1-C2-C4-C5 158°; C4-C5-O6-H28 4°; N9-C10-C11-C12 -24°; C11-C12-C13-C14 -179°; C15-C16-N17-C18 -172°; hydrogen bond O6-H···O3 1.68 Å,1.71
3,C1-C2-C4-C5 147°; C4-C5-O6-H28 6°; N9-C10-C11-C12 141°; C11-C12-C13-C14 171°; C15-C16-N17-C18 0°; hydrogen bond O6-H···O3 1.73 Å,2.46
4,C1-C2-C4-C5 146°; C4-C5-O6-H28 6°; N9-C10-C11-C12 141°; C11-C12-C13-C14 177°; C15-C16-N17-C18 180°; hydrogen bond O6-H···O3 1.73 Å,2.55